# Reaction enthalpies from bond strengths (calculated, gas phase, 298.15 K, bond dissociation enthalpies in kcal/mol, ±0.5 kcal/mol)

N#Cc1ccc2ccc(Cl)nc2c1 + Br -> N#Cc1ccc2ccc(Br)nc2c1 + Cl
Broken: C-Cl in N#Cc1ccc2ccc(Cl)nc2c1 92.3, Br-H in Br 87.2
Formed: C-Br in N#Cc1ccc2ccc(Br)nc2c1 77.0, Cl-H in Cl 103.0
ΔH = 179.5 - 180.0 = -0.5 kcal/mol

COCP(C)C + ClCl -> COC(Cl)P(C)C + Cl
Broken: C-H in COCP(C)C 91.7, Cl-Cl in ClCl 57.8
Formed: C-Cl in COC(Cl)P(C)C 79.3, H-Cl in Cl 103.0
ΔH = 149.5 - 182.3 = -32.8 kcal/mol

NCCOP(=O)(O)O + S -> O=P(O)(O)OCS + CN
Broken: C-C in NCCOP(=O)(O)O 89.7, S-H in S 90.9
Formed: C-S in O=P(O)(O)OCS 74.9, C-H in CN 92.7
ΔH = 180.6 - 167.6 = 13.0 kcal/mol